Computed enthalpies of isomers (isolated molecules, 298.15 K):

**C8H13N3O2 (±0.01 eV)**

isomer: relative enthalpy (eV)
N#C[C@]1(C(=O)O)CNCC[C@H](N)C1: 0.000
N#C[C@]1(C(=O)O)CNCC[C@@H](N)C1: 0.012

**CH5BrSi (±0.007 eV)**

C[SiH2]Br: 0.000
[SiH3]CBr: 1.637

**C9H9ClN2O (±0.02 eV)**

NC(=O)[C@H]1N[C@@H]1c1ccc(Cl)cc1: 0.000
NC(=O)[C@H]1CN1c1ccc(Cl)cc1: 0.256

**C9H14F3N3O5 (±0.013 eV)**

CNC(F)(F)[C@H]1CN(C(=O)O)C[C@H](F)[C@@]1(O)OC(N)=O: 0.000
CNC(F)(F)[C@H]1CN(C(=O)O)C[C@H](F)[C@]1(O)OC(N)=O: 0.108
CNC(F)(F)[C@H]1CN(C(=O)O)C[C@@H](F)[C@@]1(O)OC(N)=O: 0.126
CNC(F)(F)[C@H]1CN(C(=O)O)C[C@@H](F)[C@]1(O)OC(N)=O: 0.189